# Conformers (calculated, isolated molecules, atoms numbered as in the SMILES, hydrogens last, ±0.4 kJ/mol)

## [N-]=[N+]=N/C=C\OC(F)(F)F

conformer  shape                                                   energy above the lowest (kJ/mol)
1          N2-N3-C4-C5 -1°; C4-C5-O6-C7 174°; C5-O6-C7-F8 61°      0.0
2          N2-N3-C4-C5 -180°; C4-C5-O6-C7 174°; C5-O6-C7-F8 -60°   0.1
3          N2-N3-C4-C5 179°; C4-C5-O6-C7 -164°; C5-O6-C7-F8 -179°  0.2
4          N2-N3-C4-C5 180°; C4-C5-O6-C7 -1°; C5-O6-C7-F8 -179°    15.6

## N#Cc1ccc(/C=C(/C(N)=O)C2CC2)cc1

conformer  shape                                                                         energy above the lowest (kJ/mol)
1          C5-C6-C7-C8 35°; C7-C8-C9-N10 177°; C8-C9-N10-H20 176°; C7-C8-C12-C13 44°     0.0
2          C5-C6-C7-C8 -148°; C7-C8-C9-N10 -36°; C8-C9-N10-H20 -22°; C7-C8-C12-C13 114°  10.2
3          C5-C6-C7-C8 147°; C7-C8-C9-N10 -28°; C8-C9-N10-H20 -173°; C7-C8-C12-C13 -39°  11.8

## N#Cc1ccc(/C=C(\C(N)=O)C2CC2)cc1

conformer  shape                                                                        energy above the lowest (kJ/mol)
1          C5-C6-C7-C8 146°; C7-C8-C9-N10 -65°; C8-C9-N10-H20 176°; C7-C8-C12-C13 95°   0.0
2          C5-C6-C7-C8 33°; C7-C8-C9-N10 71°; C8-C9-N10-H20 -176°; C7-C8-C12-C13 94°    0.4
3          C5-C6-C7-C8 146°; C7-C8-C9-N10 146°; C8-C9-N10-H20 5°; C7-C8-C12-C13 -22°    3.8
4          C5-C6-C7-C8 144°; C7-C8-C9-N10 166°; C8-C9-N10-H20 172°; C7-C8-C12-C13 111°  8.5

## FC(F)(F)c1ccc(/C=C/C=C/C=C/S)cc1

conformer  shape                                                                                                  energy above the lowest (kJ/mol)
1          F1-C2-C5-C6 18°; C7-C8-C9-C10 -8°; C9-C10-C11-C12 179°; C11-C12-C13-C14 180°; C13-C14-S15-H26 1°       0.0
2          F1-C2-C5-C6 -163°; C7-C8-C9-C10 175°; C9-C10-C11-C12 180°; C11-C12-C13-C14 180°; C13-C14-S15-H26 164°  1.0
3          F1-C2-C5-C6 110°; C7-C8-C9-C10 4°; C9-C10-C11-C12 -179°; C11-C12-C13-C14 27°; C13-C14-S15-H26 5°       13.3
4          F1-C2-C5-C6 167°; C7-C8-C9-C10 -165°; C9-C10-C11-C12 26°; C11-C12-C13-C14 -179°; C13-C14-S15-H26 -1°   13.8
5          F1-C2-C5-C6 -15°; C7-C8-C9-C10 14°; C9-C10-C11-C12 25°; C11-C12-C13-C14 -179°; C13-C14-S15-H26 -161°   14.9

## FC(F)(F)c1ccc(/C=C/C=C/C=C\S)cc1

conformer  shape                                                                                                   energy above the lowest (kJ/mol)
1          F1-C2-C5-C6 71°; C7-C8-C9-C10 -5°; C9-C10-C11-C12 -179°; C11-C12-C13-C14 -180°; C13-C14-S15-H26 174°    0.0
2          F1-C2-C5-C6 111°; C7-C8-C9-C10 -175°; C9-C10-C11-C12 -179°; C11-C12-C13-C14 -180°; C13-C14-S15-H26 -1°  2.6
3          F1-C2-C5-C6 105°; C7-C8-C9-C10 14°; C9-C10-C11-C12 26°; C11-C12-C13-C14 -179°; C13-C14-S15-H26 -173°    13.9
4          F1-C2-C5-C6 166°; C7-C8-C9-C10 -173°; C9-C10-C11-C12 178°; C11-C12-C13-C14 -37°; C13-C14-S15-H26 -10°   14.5
5          F1-C2-C5-C6 127°; C7-C8-C9-C10 -168°; C9-C10-C11-C12 27°; C11-C12-C13-C14 -178°; C13-C14-S15-H26 1°     16.4

## FC(F)(F)c1ccc(/C=C/C=C\C=C/S)cc1

conformer  shape                                                                                                  energy above the lowest (kJ/mol)
1          F1-C2-C5-C6 12°; C7-C8-C9-C10 175°; C9-C10-C11-C12 179°; C11-C12-C13-C14 178°; C13-C14-S15-H26 171°    0.0
2          F1-C2-C5-C6 106°; C7-C8-C9-C10 -178°; C9-C10-C11-C12 180°; C11-C12-C13-C14 179°; C13-C14-S15-H26 -4°   2.6
3          F1-C2-C5-C6 165°; C7-C8-C9-C10 -167°; C9-C10-C11-C12 -178°; C11-C12-C13-C14 -174°; C13-C14-S15-H26 9°  3.0
4          F1-C2-C5-C6 9°; C7-C8-C9-C10 -17°; C9-C10-C11-C12 -176°; C11-C12-C13-C14 54°; C13-C14-S15-H26 3°       6.6